Calculated positions (Å) and forces (eV/Å, ±0.009), distorted molecules. Atoms in the order of the SMILES, hydrogens last

CC#CCNC(=O)CS(C)(=O)=O

Energy above the relaxed shape: 9.505 eV

{"atoms": ["C", "C", "C", "C", "N", "C", "O", "C", "S", "C", "O", "O", "H", "H", "H", "H", "H", "H", "H", "H", "H", "H", "H"],
 "positions": [[-1.362, 3.321, 0.448], [-1.568, 1.822, 0.904], [-1.604, 0.55, 1.127], [-1.614, -0.744, 1.483], [-0.531, -1.373, 1.007], [-0.398, -1.821, -0.372], [-1.52, -1.88, -1.061], [1.055, -2.253, -0.754], [2.362, -0.799, -0.525], [1.662, 0.581, -1.493], [2.282, -0.605, 1.115], [3.237, -1.493, -1.069], [-0.64, 3.487, 0.014], [-1.362, 3.88, 1.436], [-2.268, 3.501, -0.119], [-1.834, -0.859, 2.39], [-2.616, -1.08, 0.808], [0.342, -1.186, 1.379], [1.502, -3.059, -0.062], [1.104, -2.624, -1.734], [2.29, 1.275, -1.077], [1.381, 0.264, -2.339], [0.639, 0.64, -0.865]],
 "forces": [[-14.065, -5.015, 10.348], [0.959, -4.116, -0.018], [0.376, 12.719, -1.944], [-4.851, -1.885, -7.416], [2.999, -4.365, -4.971], [-4.892, -0.131, 0.911], [5.44, 0.147, 1.937], [-1.503, 1.451, 2.942], [-20.601, 7.661, 15.097], [-1.778, -0.709, 10.003], [0.909, 0.434, -6.695], [19.308, -10.808, -10.241], [13.128, 2.491, -7.94], [-0.192, -0.303, -1.415], [0.09, 0.65, -0.029], [-1.442, -1.501, 7.403], [2.423, -0.158, 1.833], [1.97, 0.601, 1.229], [-0.834, 1.517, -0.762], [0.047, -0.089, -1.477], [1.357, 2.836, -0.646], [-0.884, -1.737, -6.99], [2.037, 0.312, -1.162]]}

Cc1ccc(C2=C[C@H](Oc3ccccc3)C2)cc1

Energy above the relaxed shape: 0.292 eV

{"atoms": ["C", "C", "C", "C", "C", "C", "C", "C", "O", "C", "C", "C", "C", "C", "C", "C", "C", "C", "H", "H", "H", "H", "H", "H", "H", "H", "H", "H", "H", "H", "H", "H", "H", "H"],
 "positions": [[0.302, -6.004, -1.88], [0.391, -4.604, -1.343], [-0.302, -3.557, -1.942], [-0.195, -2.258, -1.454], [0.609, -1.976, -0.351], [0.701, -0.615, 0.152], [1.315, -0.013, 1.189], [0.892, 1.365, 0.769], [0.11, 2.022, 1.747], [-0.429, 3.225, 1.403], [-0.278, 3.822, 0.153], [-0.867, 5.095, -0.168], [-1.622, 5.696, 0.89], [-1.768, 5.087, 2.136], [-1.178, 3.862, 2.394], [0.112, 0.673, -0.393], [1.306, -3.029, 0.253], [1.196, -4.319, -0.235], [1.192, -6.254, -2.459], [-0.562, -6.12, -2.531], [0.222, -6.73, -1.073], [-0.936, -3.757, -2.797], [-0.748, -1.457, -1.928], [1.92, -0.357, 2.016], [1.7, 2.022, 0.437], [0.288, 3.341, -0.629], [-0.757, 5.516, -1.062], [-2.084, 6.65, 0.69], [-2.348, 5.571, 2.91], [-1.282, 3.377, 3.354], [-0.968, 0.77, -0.281], [0.406, 0.952, -1.406], [1.936, -2.828, 1.11], [1.739, -5.122, 0.247]],
 "forces": [[0.03, -0.017, 0.005], [-0.012, -0.011, -0.026], [-0.003, 0.015, 0.005], [-0.013, -0.018, -0.014], [0.011, -0.01, 0.012], [-0.016, -0.008, -0.008], [0.018, -0.009, 0.036], [-0.007, -0.013, -0.003], [0.005, 0.009, -0.033], [-0.107, 0.29, -0.123], [-0.32, 1.275, -1.022], [-0.836, -2.925, 6.333], [0.685, -0.09, -1.602], [0.136, -0.05, -0.289], [0.027, -0.05, 0.004], [0.015, 0.011, -0.017], [0.012, 0.041, 0.023], [-0.001, -0.028, -0.004], [-0.014, 0.007, 0.008], [-0.012, 0.004, -0.01], [-0.002, 0.004, 0.002], [0.011, -0.001, 0.011], [0.003, 0.002, -0.004], [-0.006, 0.003, -0.015], [0.005, 0.004, 0.001], [0.065, -0.157, 0.044], [0.425, 1.602, -3.408], [-0.099, 0.087, 0.132], [0.01, 0.019, -0.044], [0.0, -0.002, 0.008], [-0.006, 0.008, 0.003], [0.001, -0.004, 0.004], [-0.004, 0.001, -0.004], [-0.002, 0.01, -0.002]]}